Calculated reaction enthalpies from bond strengths (gas phase, 298.15 K, bond dissociation enthalpies in kJ/mol, ±1.9 kJ/mol)

CCCC(Cl)Cl + chlorine, ClCl -> CCCC(Cl)(Cl)Cl + hydrogen chloride, Cl; broken C-H in CCCC(Cl)Cl 396, Cl-Cl in chlorine, ClCl 242; formed C-Cl in CCCC(Cl)(Cl)Cl 309, H-Cl in hydrogen chloride, Cl 431; ΔH 638 - 740 = -102 kJ/mol

Oc1cncc(Cl)c1 + hydrogen, [H][H] -> hydrogen chloride, Cl + 3-hydroxypyridine, Oc1cccnc1; broken Cl-C in Oc1cncc(Cl)c1 402, H-H in hydrogen, [H][H] 435; formed Cl-H in hydrogen chloride, Cl 431, C-H in 3-hydroxypyridine, Oc1cccnc1 473; ΔH 837 - 904 = -67 kJ/mol

Sc1ncc(Br)s1 + hydrogen, [H][H] -> Sc1nccs1 + hydrogen bromide, Br; broken C-Br in Sc1ncc(Br)s1 350, H-H in hydrogen, [H][H] 435; formed C-H in Sc1nccs1 497, Br-H in hydrogen bromide, Br 365; ΔH 785 - 862 = -77 kJ/mol

CC(N)P(C)C + water, O -> CC(N)O + CPC; broken C-P in CC(N)P(C)C 268, O-H in water, O 496; formed C-O in CC(N)O 394, P-H in CPC 335; ΔH 764 - 729 = 35 kJ/mol